Conformers (computed, isolated molecules, atoms numbered as in the SMILES, hydrogens last, ±0.1 kcal/mol):

**CN(C)[C@](N)(O)CCC#N**

| conformer | shape | energy above the lowest (kcal/mol) |
| --- | --- | --- |
| 1 | C1-N2-C4-N5 178°; N2-C4-N5-H17 168°; N2-C4-O6-H19 82°; N2-C4-C7-C8 -51°; C4-C7-C8-C9 -69° | 0.00 |
| 2 | C1-N2-C4-N5 -57°; N2-C4-N5-H17 -55°; N2-C4-O6-H19 52°; N2-C4-C7-C8 161°; C4-C7-C8-C9 64° | 0.71 |
| 3 | C1-N2-C4-N5 179°; N2-C4-N5-H17 -47°; N2-C4-O6-H19 49°; N2-C4-C7-C8 -179°; C4-C7-C8-C9 -176° | 0.80 |
| 4 | C1-N2-C4-N5 -60°; N2-C4-N5-H17 174°; N2-C4-O6-H19 -55°; N2-C4-C7-C8 45°; C4-C7-C8-C9 59° | 0.88 |
| 5 | C1-N2-C4-N5 -69°; N2-C4-N5-H17 -72°; N2-C4-O6-H19 -36°; N2-C4-C7-C8 56°; C4-C7-C8-C9 -178° | 1.09 |

**CN(C)[C@](N)(O)CCCO**

| conformer | shape | energy above the lowest (kcal/mol) |
| --- | --- | --- |
| 1 | C1-N2-C4-N5 -48°; N2-C4-N5-H17 74°; N2-C4-O6-H19 51°; N2-C4-C7-C8 -166°; C4-C7-C8-C9 -66°; hydrogen bond O10-H···O6 1.88 Å | 0.00 |
| 2 | C1-N2-C4-N5 -54°; N2-C4-N5-H17 -51°; N2-C4-O6-H19 48°; N2-C4-C7-C8 -179°; C4-C7-C8-C9 -178° | 0.87 |
| 3 | C1-N2-C4-N5 179°; N2-C4-N5-H17 150°; N2-C4-O6-H19 92°; N2-C4-C7-C8 -50°; C4-C7-C8-C9 -62° | 1.51 |
| 4 | C1-N2-C4-N5 56°; N2-C4-N5-H17 51°; N2-C4-O6-H19 78°; N2-C4-C7-C8 -63°; C4-C7-C8-C9 80° | 1.55 |
| 5 | C1-N2-C4-N5 -44°; N2-C4-N5-H17 -170°; N2-C4-O6-H19 44°; N2-C4-C7-C8 -61°; C4-C7-C8-C9 -169° | 2.38 |

**CN(C)C[C@](N)(O)Br**

| conformer | shape | energy above the lowest (kcal/mol) |
| --- | --- | --- |
| 1 | C1-N2-C4-C5 -125°; N2-C4-C5-N6 161°; C4-C5-N6-H17 64°; C4-C5-O7-H19 -34°; hydrogen bond O7-H···N2 2.00 Å | 0.00 |
| 2 | C1-N2-C4-C5 155°; N2-C4-C5-N6 89°; C4-C5-N6-H17 -172°; C4-C5-O7-H19 14°; hydrogen bond O7-H···N2 1.97 Å | 1.62 |
| 3 | C1-N2-C4-C5 100°; N2-C4-C5-N6 162°; C4-C5-N6-H17 -75°; C4-C5-O7-H19 -32°; hydrogen bond O7-H···N2 2.00 Å | 2.28 |
| 4 | C1-N2-C4-C5 91°; N2-C4-C5-N6 52°; C4-C5-N6-H17 78°; C4-C5-O7-H19 163° | 2.80 |

**CN(C)C[C@](N)(O)[C@H]1CO1**

| conformer | shape | energy above the lowest (kcal/mol) |
| --- | --- | --- |
| 1 | C1-N2-C4-C5 85°; N2-C4-C5-N6 52°; C4-C5-N6-H19 -53°; C4-C5-O7-H21 -161°; C4-C5-C8-C9 85°; hydrogen bond O7-H···O10 2.13 Å | 0.00 |
| 2 | C1-N2-C4-C5 -150°; N2-C4-C5-N6 47°; C4-C5-N6-H19 -35°; C4-C5-O7-H21 159°; C4-C5-C8-C9 -155° | 0.95 |
| 3 | C1-N2-C4-C5 153°; N2-C4-C5-N6 -176°; C4-C5-N6-H19 -68°; C4-C5-O7-H21 -164°; C4-C5-C8-C9 90°; hydrogen bond O7-H···O10 2.15 Å | 0.99 |
| 4 | C1-N2-C4-C5 -156°; N2-C4-C5-N6 43°; C4-C5-N6-H19 90°; C4-C5-O7-H21 173°; C4-C5-C8-C9 88°; hydrogen bond N6-H···N2 2.30 Å | 2.21 |
| 5 | C1-N2-C4-C5 78°; N2-C4-C5-N6 152°; C4-C5-N6-H19 -71°; C4-C5-O7-H21 -14°; C4-C5-C8-C9 -77°; hydrogen bond O7-H···N2 1.96 Å | 3.20 |